# Computed conformers of C#C/C=C/N[C@@H](C=C)N(C)C (isolated molecules, atoms numbered as in the SMILES, hydrogens last, machine-learned potential, ±0.4 kJ/mol)

conformer: shape, energy above the lowest (kJ/mol)
1: C3-C4-N5-C6 160°; C4-N5-C6-C7 151°; N5-C6-C7-C8 -15°; N5-C6-N9-C10 66°, 0.0
2: C3-C4-N5-C6 -155°; C4-N5-C6-C7 94°; N5-C6-C7-C8 -13°; N5-C6-N9-C10 64°, 1.6
3: C3-C4-N5-C6 -15°; C4-N5-C6-C7 73°; N5-C6-C7-C8 -143°; N5-C6-N9-C10 -75°, 2.1
4: C3-C4-N5-C6 -151°; C4-N5-C6-C7 75°; N5-C6-C7-C8 -108°; N5-C6-N9-C10 63°, 3.0
5: C3-C4-N5-C6 155°; C4-N5-C6-C7 158°; N5-C6-C7-C8 147°; N5-C6-N9-C10 76°, 3.5